**Conformers (calculated, isolated molecules, atoms numbered as in the SMILES, hydrogens last, ±0.1 kcal/mol)**

CC(=O)C/C=C(/c1ccc([N+](=O)[O-])cc1)C1CC1:

| conformer | shape | ΔE (kcal/mol) |
| --- | --- | --- |
| 1 | C1-C2-C4-C5 173°; C2-C4-C5-C6 -114°; C5-C6-C7-C8 -34°; C9-C10-N11-O12 180°; C5-C6-C16-C17 131° | 0.00 |
| 2 | C1-C2-C4-C5 -78°; C2-C4-C5-C6 108°; C5-C6-C7-C8 146°; C9-C10-N11-O12 -1°; C5-C6-C16-C17 135° | 0.62 |
| 3 | C1-C2-C4-C5 179°; C2-C4-C5-C6 142°; C5-C6-C7-C8 148°; C9-C10-N11-O12 180°; C5-C6-C16-C17 130° | 0.73 |
| 4 | C1-C2-C4-C5 87°; C2-C4-C5-C6 -128°; C5-C6-C7-C8 142°; C9-C10-N11-O12 -180°; C5-C6-C16-C17 72° | 0.93 |

C=C(C=O)n1cnc(CC(=O)N(C)[C@@]2(C(C)=O)COCN2)n1:

| conformer | shape | ΔE (kcal/mol) |
| --- | --- | --- |
| 1 | C1-C2-C3-O4 179°; C1-C2-N5-C6 -167°; N7-C8-C9-C10 162°; C8-C9-C10-O11 106°; C9-C10-N12-C13 16° | 0.00 |
| 2 | C1-C2-C3-O4 -179°; C1-C2-N5-C6 -174°; N7-C8-C9-C10 82°; C8-C9-C10-O11 8°; C9-C10-N12-C13 -11°; hydrogen bond N21-H···O11 2.22 Å | 2.35 |
| 3 | C1-C2-C3-O4 180°; C1-C2-N5-C6 -178°; N7-C8-C9-C10 67°; C8-C9-C10-O11 101°; C9-C10-N12-C13 -28°; hydrogen bond N21-H···O17 2.17 Å | 4.01 |
| 4 | C1-C2-C3-O4 179°; C1-C2-N5-C6 -180°; N7-C8-C9-C10 -108°; C8-C9-C10-O11 37°; C9-C10-N12-C13 -176° | 4.17 |
| 5 | C1-C2-C3-O4 -14°; C1-C2-N5-C6 155°; N7-C8-C9-C10 68°; C8-C9-C10-O11 91°; C9-C10-N12-C13 -3°; hydrogen bond N21-H···O11 2.24 Å | 6.21 |

CS[C@@]12CC[C@H](B(O)O)C[C@@H]1Cc1ncsc12:

| conformer | shape | ΔE (kcal/mol) |
| --- | --- | --- |
| 1 | C1-S2-C3-C4 64°; C5-C6-B7-O8 167°; C6-B7-O8-H26 -2°; C6-B7-O9-H27 1°; S2 on C3 equatorial; C17 on C3 axial; B7 on C6 equatorial; C12 on C11 equatorial | 0.00 |
| 2 | C1-S2-C3-C4 -56°; C5-C6-B7-O8 71°; C6-B7-O8-H26 2°; C6-B7-O9-H27 -1°; S2 on C3 equatorial; C17 on C3 axial; B7 on C6 equatorial; C12 on C11 equatorial | 0.49 |
| 3 | C1-S2-C3-C4 53°; C5-C6-B7-O8 -172°; C6-B7-O8-H26 -177°; C6-B7-O9-H27 176°; S2 on C3 axial; C17 on C3 equatorial; B7 on C6 axial; C12 on C11 axial | 1.29 |
| 4 | C1-S2-C3-C4 174°; C5-C6-B7-O8 67°; C6-B7-O8-H26 -177°; C6-B7-O9-H27 179° | 2.02 |